Heats of reaction, calculated (isolated molecules, 298.15 K, ±3 kJ/mol):

reaction: type; ΔH (kJ/mol); Gibbs energy of reaction (kJ/mol); log10 K
- CC(=O)OCNC(=O)C(N)C(C)(O)O ⇌ CC(=O)OCNC(=O)C(N)C(C)=O + O: reverse of the hydration of the carbonyl group; 34; -18; 3.2
- CC(=O)C(N)C(=O)O + CC(=O)OCN ⇌ CC(=O)OCNC(=O)C(N)C(C)=O + O: reverse of the hydrolysis of the C(=O)-N bond; -19; -11; 1.9
- CN=C(C)C(N)C(=O)NCOC(C)=O + O ⇌ CC(=O)OCNC(=O)C(N)C(C)=O + CN: reverse of the imine formation with methylamine; 12; 7; -1.2
- CC(=O)OC(Cl)NC(=O)C(N)C(C)=O + Cl ⇌ CC(=O)OCNC(=O)C(N)C(C)=O + ClCl: reverse of the chlorination of a saturated carbon; 121; 118; -20.7
- CC(=O)OCNC(=O)C(N)C(C)O ⇌ CC(=O)OCNC(=O)C(N)C(C)=O + [H][H]: reverse of the hydrogenation of the C=O bond; 70; 29; -5.1
- CC(=O)OCNC(=O)C(N)C(C)(O)C#N ⇌ CC(=O)OCNC(=O)C(N)C(C)=O + C#N: reverse of the addition of hydrogen cyanide to the carbonyl group; 67; 11; -1.9
- CC + CC(=O)OCNC(=O)C(N)C=O ⇌ CC(=O)OCNC(=O)C(N)C(C)=O + C: reverse of the exchange of groups with methane; -34; -32; 5.5
- CC(=O)C(N)C(=O)NCO + CC(=O)O ⇌ CC(=O)OCNC(=O)C(N)C(C)=O + O: reverse of the hydrolysis of the C(=O)-O bond; -1; 5; -0.9
- NC(=O)N1CCN(F)CC1Cl + Cl ⇌ NC(=O)N1CCN(F)CC1 + ClCl: reverse of the chlorination of a saturated carbon; 124; 123; -21.5
- N + O=C(O)N1CCN(F)CC1 ⇌ NC(=O)N1CCN(F)CC1 + O: reverse of the hydrolysis of the C(=O)-N bond; 7; 7; -1.3
- NC(=O)N1CCN(F)C(Cl)C1 + Cl ⇌ NC(=O)N1CCN(F)CC1 + ClCl: reverse of the chlorination of a saturated carbon; 126; 123; -21.6